Calculated conformers of CCC/C=C/c1cccc(CN)c1 (isolated molecules, atoms numbered as in the SMILES, hydrogens last, ±0.1 kcal/mol)

| conformer | shape | ΔE (kcal/mol) |
| --- | --- | --- |
| 1 | C1-C2-C3-C4 65°; C2-C3-C4-C5 -118°; C4-C5-C6-C7 4°; C9-C10-C11-N12 -92°; C10-C11-N12-H28 -59° | 0.00 |
| 2 | C1-C2-C3-C4 66°; C2-C3-C4-C5 -119°; C4-C5-C6-C7 11°; C9-C10-C11-N12 90°; C10-C11-N12-H28 -56° | 0.00 |
| 3 | C1-C2-C3-C4 178°; C2-C3-C4-C5 118°; C4-C5-C6-C7 162°; C9-C10-C11-N12 84°; C10-C11-N12-H28 -59° | 0.01 |
| 4 | C1-C2-C3-C4 65°; C2-C3-C4-C5 -119°; C4-C5-C6-C7 167°; C9-C10-C11-N12 -93°; C10-C11-N12-H28 -58° | 0.04 |
| 5 | C1-C2-C3-C4 67°; C2-C3-C4-C5 -113°; C4-C5-C6-C7 -161°; C9-C10-C11-N12 87°; C10-C11-N12-H28 -58° | 0.07 |